A distorted molecule, calculated positions (nm) and forces (kJ/mol/nm, ±9). Atoms in the order of the SMILES, hydrogens last

C=C(CO/C=C/NC(C)=O)c1ccncc1

Energy above the relaxed shape: 52.7 kJ/mol

| atom | x (nm) | y (nm) | z (nm) | Fx (kJ/mol/nm) | Fy (kJ/mol/nm) | Fz (kJ/mol/nm) |
| --- | --- | --- | --- | --- | --- | --- |
| C1 | 0.2439 | 0.0588 | 0.0472 | -2355 | 1565 | 486 |
| C2 | 0.1260 | 0.0631 | 0.1136 | 753 | -2675 | 912 |
| C3 | 0.0389 | 0.1811 | 0.1288 | 1219 | 2565 | 46 |
| O4 | -0.0971 | 0.1563 | 0.1190 | -737 | -153 | -253 |
| C5 | -0.1456 | 0.1168 | -0.0027 | -824 | 155 | 859 |
| C6 | -0.0775 | 0.1050 | -0.1149 | 1983 | 393 | -178 |
| N7 | -0.1354 | 0.0679 | -0.2335 | 366 | -395 | -2228 |
| C8 | -0.0597 | 0.0513 | -0.3513 | -435 | -285 | 1474 |
| C9 | -0.1413 | 0.0104 | -0.4725 | 1844 | 608 | 289 |
| O10 | 0.0609 | 0.0664 | -0.3494 | -307 | 27 | -374 |
| C11 | 0.0808 | -0.0610 | 0.1911 | -39 | 1551 | 94 |
| C12 | 0.1095 | -0.1891 | 0.1497 | 1276 | 960 | -2285 |
| C13 | 0.0710 | -0.2954 | 0.2216 | -611 | -2591 | 508 |
| N14 | -0.0009 | -0.2909 | 0.3335 | -183 | 548 | 690 |
| C15 | -0.0295 | -0.1682 | 0.3774 | -227 | 775 | 653 |
| C16 | 0.0089 | -0.0503 | 0.3100 | -169 | -365 | 316 |
| H17 | 0.2673 | 0.1466 | -0.0086 | 555 | 333 | -384 |
| H18 | 0.3064 | -0.0244 | 0.0455 | 826 | -1097 | 22 |
| H19 | 0.0504 | 0.2317 | 0.2293 | 19 | -781 | -895 |
| H20 | 0.0760 | 0.2600 | 0.0552 | -668 | -740 | 558 |
| H21 | -0.2534 | 0.0991 | 0.0020 | 409 | 15 | 63 |
| H22 | 0.0319 | 0.1231 | -0.1251 | -1115 | -204 | 177 |
| H23 | -0.2337 | 0.0529 | -0.2416 | -299 | -5 | 172 |
| H24 | -0.0873 | -0.0656 | -0.5272 | 141 | 48 | -164 |
| H25 | -0.2356 | -0.0254 | -0.4479 | -1664 | -624 | 543 |
| H26 | -0.1525 | 0.0994 | -0.5310 | -31 | 328 | -596 |
| H27 | 0.1619 | -0.2040 | 0.0539 | -241 | 22 | 575 |
| H28 | 0.0918 | -0.3976 | 0.1878 | 72 | 467 | -18 |
| H29 | -0.0845 | -0.1585 | 0.4746 | 462 | -254 | -1036 |
| H30 | -0.0174 | 0.0466 | 0.3512 | -21 | -188 | -25 |

Bond to hydrogen, length, relaxed length, force on H away from its neighbour:
C1–H17 0.1066 0.1081 597
C1–H18 0.1041 0.1081 1373
C3–H19 0.1131 0.1089 -1143
C3–H20 0.1141 0.1094 -1089
C5–H21 0.1093 0.1082 -403
C6–H22 0.1114 0.1077 -1145
N7–H23 0.0998 0.1004 281
C9–H24 0.1081 0.1086 120
C9–H25 0.1038 0.1088 1855
C9–H26 0.1071 0.1088 601
C12–H27 0.1102 0.1081 -617
C13–H28 0.1096 0.1082 -416
C15–H29 0.1121 0.1081 -1147
C16–H30 0.1085 0.1080 -172